Vibrations, calculated (isolated molecules, harmonic)

**CC(C)C(=O)C(=O)[N+](=O)[O-], C5H7NO4**

Vibrational wavenumbers, cm⁻¹: 18, 54, 74, 137, 180, 206, 226, 236, 271, 298, 362, 393, 487, 516, 670, 696, 801, 824, 880, 938, 957, 985, 1110, 1144, 1181, 1221, 1320, 1386, 1397, 1412, 1430, 1493, 1498, 1513, 1518, 1623, 1781, 1848, 3045, 3049, 3052, 3126, 3132, 3135, 3136
Zero-point energy: 78.3 kcal/mol
Entropy at 298.15 K (vibrations below 60 cm^-1 counted as 60): 429.7 J/(mol K)
Rotational constants (GHz): 2.532, 0.863, 0.797

**O=C(O)[C@H]1N[C@@H]1c1ccncc1, C8H8N2O2**

Vibrational wavenumbers, cm⁻¹: 38, 68, 85, 130, 208, 246, 316, 385, 404, 459, 551, 580, 619, 655, 676, 750, 761, 824, 837, 876, 892, 903, 964, 984, 1006, 1008, 1052, 1088, 1094, 1106, 1155, 1179, 1206, 1230, 1245, 1274, 1294, 1315, 1361, 1418, 1443, 1483, 1536, 1612, 1651, 1805, 3156, 3172, 3175, 3190, 3200, 3208, 3491, 3771
Zero-point energy: 97.4 kcal/mol
Entropy at 298.15 K (vibrations below 60 cm^-1 counted as 60): 417.5 J/(mol K)
Rotational constants (GHz): 2.584, 0.458, 0.440

**CN(C)c1cncc(F)c1, C7H9FN2**

Vibrational wavenumbers, cm⁻¹: 66, 121, 168, 182, 237, 260, 284, 374, 412, 479, 494, 549, 552, 624, 706, 712, 866, 869, 912, 916, 1011, 1039, 1088, 1136, 1152, 1170, 1189, 1252, 1260, 1312, 1342, 1396, 1451, 1476, 1483, 1498, 1501, 1517, 1526, 1543, 1616, 1651, 2990, 2996, 3087, 3092, 3139, 3148, 3201, 3207, 3234
Zero-point energy: 96.5 kcal/mol
Entropy at 298.15 K (vibrations below 60 cm^-1 counted as 60): 394.1 J/(mol K)
Rotational constants (GHz): 2.554, 0.952, 0.702

**COc1ccc([C@H]2CO2)cc1, C9H10O2**

Vibrational wavenumbers, cm⁻¹: 51, 88, 126, 158, 232, 253, 285, 373, 421, 443, 461, 550, 571, 644, 714, 736, 822, 824, 848, 862, 908, 947, 985, 1009, 1030, 1083, 1102, 1125, 1155, 1175, 1183, 1192, 1213, 1234, 1277, 1293, 1333, 1339, 1425, 1460, 1480, 1507, 1518, 1527, 1559, 1632, 1668, 3021, 3089, 3106, 3134, 3159, 3173, 3190, 3204, 3208, 3221
Zero-point energy: 107.7 kcal/mol
Entropy at 298.15 K (vibrations below 60 cm^-1 counted as 60): 406.9 J/(mol K)
Rotational constants (GHz): 3.968, 0.547, 0.498

**C/C=C(\OC(F)(F)F)C1CC1, C7H9F3O**

Vibrational wavenumbers, cm⁻¹: 32, 73, 83, 121, 133, 180, 215, 255, 318, 365, 431, 495, 536, 568, 614, 634, 721, 771, 809, 836, 852, 898, 919, 962, 1022, 1059, 1066, 1080, 1089, 1135, 1154, 1194, 1200, 1212, 1230, 1263, 1293, 1335, 1416, 1428, 1473, 1496, 1500, 1517, 1753, 3043, 3101, 3150, 3153, 3159, 3167, 3193, 3242, 3254
Zero-point energy: 96.1 kcal/mol
Entropy at 298.15 K (vibrations below 60 cm^-1 counted as 60): 434.7 J/(mol K)
Rotational constants (GHz): 1.393, 0.997, 0.677

**C#C[C@H](NOC(F)(F)F)C(=O)O, C5H4F3NO3**

Vibrational wavenumbers, cm⁻¹: 36, 47, 64, 73, 118, 176, 185, 277, 292, 389, 394, 446, 482, 584, 601, 610, 633, 662, 675, 682, 697, 750, 875, 888, 960, 1015, 1099, 1149, 1205, 1237, 1263, 1286, 1295, 1348, 1416, 1497, 1828, 2179, 3107, 3462, 3506, 3764
Zero-point energy: 61.8 kcal/mol
Entropy at 298.15 K (vibrations below 60 cm^-1 counted as 60): 453.6 J/(mol K)
Rotational constants (GHz): 1.619, 0.528, 0.464